# Reaction energies (calculated, gas phase, 298.15 K, ±0.04 eV)

reaction: type; heat of reaction (eV); ΔG (eV)
CNC12CCC1CCCCCC2C(C)(C)C + ClCl = CNC12CCC1CCCC(Cl)CC2C(C)(C)C + Cl: chlorination of a saturated carbon; -1.376; -1.355
CNC12CCC1CCCCCC2C(C)(C)C + [H][H] = CNC1(C)C(C)CCCCCC1C(C)(C)C: opening of the four-membered ring with hydrogen; -1.126; -0.765
CNC12CCCC1CC2 + ClCl = CNC12CCC1CC(Cl)C2 + Cl: chlorination of a saturated carbon; -1.342; -1.325
CNC12CCCC1CC2 + [H][H] = CCC1(NC)CCCC1: opening of the four-membered ring with hydrogen; -1.298; -0.985
CNC12CCCCC13CNC3COCC2 + ClCl = CNC12CCOCC3NCC31CCCC2Cl + Cl: chlorination of a saturated carbon; -1.099; -1.049
CNC12CCCCC13CNC3COCC2 + ClCl = CNC12CCCCC13CNC3C(Cl)OCC2 + Cl: chlorination of a saturated carbon; -1.249; -1.206